Isomers of C10H12N2O2, computed (gas phase, 298.15 K, machine-learned potential, ±0.2 kcal/mol)

isomer: enthalpy above the lowest of these (kcal/mol)
C/C=N/OC(=O)Cc1ccc(N)cc1: 0.0
C/C=N\OC(=O)Cc1ccc(N)cc1: 0.6